Conformers (calculated, isolated molecules, atoms numbered as in the SMILES, hydrogens last, ±0.4 kJ/mol)

**O=C(CS)OC(=O)CCc1ccccc1**

conformer,shape,energy above the lowest (kJ/mol)
1,O1-C2-C3-S4 -110°; C2-C3-S4-H18 -81°; O1-C2-O5-C6 -125°; C2-O5-C6-O7 8°; O5-C6-C8-C9 137°,0.0
2,O1-C2-C3-S4 66°; C2-C3-S4-H18 -60°; O1-C2-O5-C6 126°; C2-O5-C6-O7 -12°; O5-C6-C8-C9 -54°,2.9
3,O1-C2-C3-S4 -129°; C2-C3-S4-H18 65°; O1-C2-O5-C6 -150°; C2-O5-C6-O7 20°; O5-C6-C8-C9 -160°,4.9
4,O1-C2-C3-S4 -72°; C2-C3-S4-H18 -73°; O1-C2-O5-C6 150°; C2-O5-C6-O7 -22°; O5-C6-C8-C9 -49°,5.9
5,O1-C2-C3-S4 128°; C2-C3-S4-H18 91°; O1-C2-O5-C6 146°; C2-O5-C6-O7 -4°; O5-C6-C8-C9 52°,8.0

**O=C(CS)OC(=O)CCl**

conformer,shape,energy above the lowest (kJ/mol)
1,O1-C2-C3-S4 -23°; C2-C3-S4-H12 47°; O1-C2-O5-C6 -17°; C2-O5-C6-O7 139°; O5-C6-C8-Cl9 -38°,0.0
2,O1-C2-C3-S4 108°; C2-C3-S4-H12 65°; O1-C2-O5-C6 -11°; C2-O5-C6-O7 140°; O5-C6-C8-Cl9 -42°,0.0
3,O1-C2-C3-S4 -130°; C2-C3-S4-H12 -97°; O1-C2-O5-C6 -150°; C2-O5-C6-O7 17°; O5-C6-C8-Cl9 -177°,1.2
4,O1-C2-C3-S4 -107°; C2-C3-S4-H12 -72°; O1-C2-O5-C6 12°; C2-O5-C6-O7 -150°; O5-C6-C8-Cl9 156°,3.1
5,O1-C2-C3-S4 -67°; C2-C3-S4-H12 -71°; O1-C2-O5-C6 138°; C2-O5-C6-O7 -13°; O5-C6-C8-Cl9 -72°,5.3